Proton affinities (computed, gas phase, 298.15 K, from a machine-learned potential, ±0.5 kcal/mol)

COCCCOS(C)(=O)=O

ion formed,atom,proton affinity (kcal/mol)
C[OH+]CCCOS(C)(=O)=O,O,211.7

C=COC(C=Cc1ccc(N)cc1)C(N)=O

ion formed,atom,proton affinity (kcal/mol)
C=COC(C=Cc1ccc(N)cc1)C(N)=[OH+],O,218.5
C=COC(C=Cc1ccc([NH3+])cc1)C(N)=O,N,213.0

CC(=O)NCNc1cccc(OC(C)=O)c1

ion formed,atom,proton affinity (kcal/mol)
CC(=O)Oc1cccc(NCNC(C)=[OH+])c1,O,223.9
CC(=O)NC[NH2+]c1cccc(OC(C)=O)c1,N,222.8
CC(=O)NCNc1cccc([OH+]C(C)=O)c1,O,190.5

CSc1ccc(C(F)(F)F)cc1

ion formed,atom,proton affinity (kcal/mol)
C[SH+]c1ccc(C(F)(F)F)cc1,S,193.6

CCc1ccccc1N(C)C

ion formed,atom,proton affinity (kcal/mol)
CCc1ccccc1[NH+](C)C,N,229.3

C=CCOC(C=C)P(C)C

ion formed,atom,proton affinity (kcal/mol)
C=CCOC(C=C)[PH+](C)C,P,230.7
C=CC[OH+]C(C=C)P(C)C,O,202.8

CCc1nc(C(C)(C)C)cs1

ion formed,atom,proton affinity (kcal/mol)
CCc1[nH+]c(C(C)(C)C)cs1,N,227.1

FC1CSc2nocc21

ion formed,atom,proton affinity (kcal/mol)
FC1CSc2[nH+]occ21,N,206.0
FC1C[SH+]c2nocc21,S,181.7

CS(=O)(=O)CPOc1ccccc1

ion formed,atom,proton affinity (kcal/mol)
CS(=O)(=O)C[PH2+]Oc1ccccc1,P,209.2
CS(=O)(=[OH+])CPOc1ccccc1,O,203.2
CS(=O)(=O)CP[OH+]c1ccccc1,O,201.9

N#CCC(C=O)c1ccncc1

ion formed,atom,proton affinity (kcal/mol)
N#CCC(C=O)c1cc[nH+]cc1,N,220.0
[NH+]#CCC(C=O)c1ccncc1,N,191.3
N#CCC(C=[OH+])c1ccncc1,O,182.7

O=CCC(=O)c1cccc(Br)c1

ion formed,atom,proton affinity (kcal/mol)
O=CCC(=[OH+])c1cccc(Br)c1,O,207.0